# Computed conformers (gas phase, atoms numbered as in the SMILES, hydrogens last, machine-learned potential, ±0.1 kcal/mol)

## CC[C@@]12C[C@@H](S)N[C@@H](/N=C\[C@@H]3CCCN3)[C@@H]1OCN2

{"conformer": "1", "shape": "C1-C2-C3-C4 60°; C4-C5-S6-H28 61°; N7-C8-N9-C10 -143°; N9-C10-C11-C12 -168°; C2 on C3 equatorial; N19 on C3 axial; S6 on C5 equatorial; N9 on C8 equatorial; O17 on C16 equatorial", "energy_above_the_lowest_kcal_per_mol": 0.00}
{"conformer": "2", "shape": "C1-C2-C3-C4 61°; C4-C5-S6-H28 178°; N7-C8-N9-C10 -120°; N9-C10-C11-C12 -87°; C2 on C3 equatorial; N19 on C3 axial; S6 on C5 equatorial; N9 on C8 equatorial; O17 on C16 equatorial", "energy_above_the_lowest_kcal_per_mol": 1.41}
{"conformer": "3", "shape": "C1-C2-C3-C4 178°; C4-C5-S6-H28 62°; N7-C8-N9-C10 -149°; N9-C10-C11-C12 -115°; C2 on C3 equatorial; N19 on C3 axial; S6 on C5 equatorial; N9 on C8 equatorial; O17 on C16 equatorial", "energy_above_the_lowest_kcal_per_mol": 1.53}
{"conformer": "4", "shape": "C1-C2-C3-C4 61°; C4-C5-S6-H28 -33°; N7-C8-N9-C10 -130°; N9-C10-C11-C12 -176°; C2 on C3 equatorial; N19 on C3 axial; S6 on C5 equatorial; N9 on C8 equatorial; O17 on C16 equatorial", "energy_above_the_lowest_kcal_per_mol": 1.75}
{"conformer": "5", "shape": "C1-C2-C3-C4 -64°; C4-C5-S6-H28 44°; N7-C8-N9-C10 -127°; N9-C10-C11-C12 -178°; C2 on C3 equatorial; N19 on C3 axial; S6 on C5 equatorial; N9 on C8 equatorial; O17 on C16 equatorial", "energy_above_the_lowest_kcal_per_mol": 2.82}

## CC[C@@]12C[C@@H](S)N[C@H](/N=C/[C@@H]3CCCN3)[C@@H]1OCN2

{"conformer": "1", "shape": "C1-C2-C3-C4 61°; C4-C5-S6-H28 60°; N7-C8-N9-C10 137°; N9-C10-C11-C12 -116°; C2 on C3 equatorial; N19 on C3 axial; S6 on C5 equatorial; N9 on C8 axial; O17 on C16 equatorial", "energy_above_the_lowest_kcal_per_mol": 0.00}
{"conformer": "2", "shape": "C1-C2-C3-C4 61°; C4-C5-S6-H28 -155°; N7-C8-N9-C10 138°; N9-C10-C11-C12 -115°; C2 on C3 equatorial; N19 on C3 axial; S6 on C5 equatorial; N9 on C8 axial; O17 on C16 equatorial", "energy_above_the_lowest_kcal_per_mol": 1.60}
{"conformer": "3", "shape": "C1-C2-C3-C4 61°; C4-C5-S6-H28 -93°; N7-C8-N9-C10 137°; N9-C10-C11-C12 -116°; C2 on C3 equatorial; N19 on C3 axial; S6 on C5 equatorial; N9 on C8 axial; O17 on C16 equatorial", "energy_above_the_lowest_kcal_per_mol": 1.77}
{"conformer": "4", "shape": "C1-C2-C3-C4 -67°; C4-C5-S6-H28 61°; N7-C8-N9-C10 136°; N9-C10-C11-C12 -23°; C2 on C3 equatorial; N19 on C3 axial; S6 on C5 equatorial; N9 on C8 axial; O17 on C16 equatorial", "energy_above_the_lowest_kcal_per_mol": 3.04}
{"conformer": "5", "shape": "C1-C2-C3-C4 -62°; C4-C5-S6-H28 -94°; N7-C8-N9-C10 150°; N9-C10-C11-C12 4°; C2 on C3 equatorial; N19 on C3 axial; S6 on C5 equatorial; N9 on C8 axial; O17 on C16 equatorial", "energy_above_the_lowest_kcal_per_mol": 4.08}

## FC(F)[C@@H]1N[C@@H]1Cl

{"conformer": "1", "shape": "F1-C2-C4-N5 157°", "energy_above_the_lowest_kcal_per_mol": 0.00}
{"conformer": "2", "shape": "F1-C2-C4-N5 -78°", "energy_above_the_lowest_kcal_per_mol": 1.28}
{"conformer": "3", "shape": "F1-C2-C4-N5 141°", "energy_above_the_lowest_kcal_per_mol": 3.48}
{"conformer": "4", "shape": "F1-C2-C4-N5 35°", "energy_above_the_lowest_kcal_per_mol": 4.24}

## FC(F)[C@@H]1N[C@H]1Cl

{"conformer": "1", "shape": "F1-C2-C4-N5 154°", "energy_above_the_lowest_kcal_per_mol": 0.00}
{"conformer": "2", "shape": "F1-C2-C4-N5 -81°", "energy_above_the_lowest_kcal_per_mol": 0.45}
{"conformer": "3", "shape": "F1-C2-C4-N5 -77°", "energy_above_the_lowest_kcal_per_mol": 1.23}
{"conformer": "4", "shape": "F1-C2-C4-N5 165°", "energy_above_the_lowest_kcal_per_mol": 1.99}

## CC(=O)N[C@@H]1CCC[C@H]1Cl

{"conformer": "1", "shape": "C1-C2-N4-C5 175°; C2-N4-C5-C6 59°", "energy_above_the_lowest_kcal_per_mol": 0.00}
{"conformer": "2", "shape": "C1-C2-N4-C5 -169°; C2-N4-C5-C6 -72°", "energy_above_the_lowest_kcal_per_mol": 0.67}
{"conformer": "3", "shape": "C1-C2-N4-C5 -180°; C2-N4-C5-C6 -81°", "energy_above_the_lowest_kcal_per_mol": 2.10}
{"conformer": "4", "shape": "C1-C2-N4-C5 9°; C2-N4-C5-C6 -163°", "energy_above_the_lowest_kcal_per_mol": 2.63}

## NC[P@@](C/C=N/O)c1cc(Br)c2occ(OC(F)(F)F)c2c1

{"conformer": "1", "shape": "H23-N1-C2-P3 61°; N1-C2-P3-C4 -172°; C2-P3-C4-C5 59°; P3-C4-C5-N6 -100°; C5-N6-O7-H30 178°", "energy_above_the_lowest_kcal_per_mol": 0.00}
{"conformer": "2", "shape": "H23-N1-C2-P3 59°; N1-C2-P3-C4 -170°; C2-P3-C4-C5 -78°; P3-C4-C5-N6 108°; C5-N6-O7-H30 -178°", "energy_above_the_lowest_kcal_per_mol": 0.13}
{"conformer": "3", "shape": "H23-N1-C2-P3 -59°; N1-C2-P3-C4 -171°; C2-P3-C4-C5 -78°; P3-C4-C5-N6 110°; C5-N6-O7-H30 -179°", "energy_above_the_lowest_kcal_per_mol": 0.46}
{"conformer": "4", "shape": "H23-N1-C2-P3 62°; N1-C2-P3-C4 -171°; C2-P3-C4-C5 61°; P3-C4-C5-N6 -98°; C5-N6-O7-H30 178°", "energy_above_the_lowest_kcal_per_mol": 0.51}
{"conformer": "5", "shape": "H23-N1-C2-P3 54°; N1-C2-P3-C4 81°; C2-P3-C4-C5 -78°; P3-C4-C5-N6 111°; C5-N6-O7-H30 -178°", "energy_above_the_lowest_kcal_per_mol": 0.56}